**Reaction enthalpies from bond strengths (calculated, isolated molecules, 298.15 K, bond dissociation enthalpies in kcal/mol, ±0.5 kcal/mol)**

CC1OCCC1CCO + chloromethane, CCl → methane, C + OCCC1CCOC1CCl; broken H-C in CC1OCCC1CCO 102.2, C-Cl in chloromethane, CCl 83.6; formed H-C in methane, C 104.7, C-Cl in OCCC1CCOC1CCl 84.4; ΔH 185.8 - 189.1 = -3.3 kcal/mol